**Electron affinities of radicals, computed (isolated molecules, 298.15 K, ±2 kJ/mol)**

radical: anion | electron affinity (kJ/mol)
COc1ccccc1[NH]: COc1ccccc1[NH-] | 146